# Calculated deprotonation enthalpies (isolated molecules, 298.15 K, machine-learned potential, ±0.5 kcal/mol)

## CCCC(=O)C=CCS(C)(=O)=O

| ion formed | atom | deprotonation enthalpy (kcal/mol) |
| --- | --- | --- |
| CCCC(=O)C=C[CH-]S(C)(=O)=O | C | 335.0 |
| CC[CH-]C(=O)C=CCS(C)(=O)=O | C | 344.7 |
| [CH2-]S(=O)(=O)CC=CC(=O)CCC | C | 358.4 |

## CCCC(=O)C=CCSC

| ion formed | atom | deprotonation enthalpy (kcal/mol) |
| --- | --- | --- |
| CC[CH-]C(=O)C=CCSC | C | 356.2 |

## CCCC(=O)C=CC[N+](=O)[O-]

| ion formed | atom | deprotonation enthalpy (kcal/mol) |
| --- | --- | --- |
| CCCC(=O)C=C[CH-][N+](=O)[O-] | C | 326.0 |
| CC[CH-]C(=O)C=CC[N+](=O)[O-] | C | 348.7 |

## CCCC=CC(=O)CBr

| ion formed | atom | deprotonation enthalpy (kcal/mol) |
| --- | --- | --- |
| CCCC=CC(=O)[CH-]Br | C | 355.2 |